Computed electron affinities of radicals (isolated molecules, 298.15 K, ±2 kJ/mol)

| radical | anion | electron affinity (kJ/mol) |
| --- | --- | --- |
| CC(=O)[C]1CCCC(F)C1 | CC(=O)[C-]1CCCC(F)C1 | 170 |
| C=CC1C[C](F)C(=O)O1 | C=CC1C[C-](F)C(=O)O1 | 174 |
| C#CCc1ccc(-c2ccc([NH])cc2)s1 | C#CCc1ccc(-c2ccc([NH-])cc2)s1 | 188 |
| [CH2]C(=O)C1CCCC(F)C1 | [CH2-]C(=O)C1CCCC(F)C1 | 199 |
| CS(=O)(=O)[C]1CCN(C(N)=O)CC1 | CS(=O)(=O)[C-]1CCN(C(N)=O)CC1 | 200 |
| [CH2]C(=O)Oc1csc(Cc2ccccc2)n1 | [CH2-]C(=O)Oc1csc(Cc2ccccc2)n1 | 218 |
| O=C1[CH]C(S)CN1Br | O=C1[CH-]C(S)CN1Br | 230 |
| CP(C)Cc1cccc([S])c1 | CP(C)Cc1cccc([S-])c1 | 238 |
| COC(=O)[CH]CN[N+](=O)[O-] | COC(=O)[CH-]CN[N+](=O)[O-] | 239 |
| [CH2]S(=O)(=O)C1CCN(C(N)=O)CC1 | [CH2-]S(=O)(=O)C1CCN(C(N)=O)CC1 | 240 |
| C=CN[C](C(=O)O)c1ccc([N+](=O)[O-])cc1 | C=CN[C-](C(=O)O)c1ccc([N+](=O)[O-])cc1 | 247 |
| [O]C1CC(C(F)(F)F)CO1 | [O-]C1CC(C(F)(F)F)CO1 | 269 |
| O=C1CC([S])CN1Br | O=C1CC([S-])CN1Br | 271 |
| C=C[N]C(C(=O)O)c1ccc([N+](=O)[O-])cc1 | C=C[N-]C(C(=O)O)c1ccc([N+](=O)[O-])cc1 | 285 |
| CS(=O)(=O)C1CCN(C([NH])=O)CC1 | CS(=O)(=O)C1CCN(C([NH-])=O)CC1 | 298 |
| [C]#CCc1ccc(-c2ccc(N)cc2)s1 | [C-]#CCc1ccc(-c2ccc(N)cc2)s1 | 304 |
| O=P(O)(O)OC[S] | O=P(O)(O)OC[S-] | 342 |
| [O]P(=O)(O)OCS | O=P([O-])(O)OCS | 450 |